## Computed proton affinities of NCCC#CCCl (isolated molecules, 298.15 K, ±0.4 kcal/mol)

ion formed: atom; proton affinity (kcal/mol)
- [NH3+]CCC#CCCl: N; 221.4